## Bond strengths (computed, gas phase, 298.15 K, some bonds left out, machine-learned potential, ±0.7 kcal/mol)

### CCOC(=O)N(C(=O)CN(C)C)C1CC(P(C)C)OS1

| bond | radicals formed | bond dissociation enthalpy (kcal/mol) |
| --- | --- | --- |
| C-P | CCOC(=O)N(C(=O)CN(C)C)C1C[CH]OS1 + C[P]C | 68.0 |
| C-N | [CH2]C(=O)N(C(=O)OCC)C1CC(P(C)C)OS1 + C[N]C | 73.6 |
| C-P | CCOC(=O)N(C(=O)CN(C)C)C1CC([P]C)OS1 + [CH3] | 75.2 |
| C-C | CCOC(=O)N([C]=O)C1CC(P(C)C)OS1 + [CH2]N(C)C | 76.1 |
| C-N | CCOC(=O)[N]C(=O)CN(C)C + CP(C)C1C[CH]SO1 | 78.0 |
| C-H | CCOC(=O)N(C(=O)[CH]N(C)C)C1CC(P(C)C)OS1 + [H] | 78.9 |
| C-N | CCOC(=O)N(C(=O)C[N]C)C1CC(P(C)C)OS1 + [CH3] | 79.0 |
| C-N | CCOC(=O)[N]C1CC(P(C)C)OS1 + CN(C)C[C]=O | 84.5 |
| C-N | CCO[C]=O + CN(C)CC(=O)[N]C1CC(P(C)C)OS1 | 91.0 |
| C-H | CCOC(=O)N([C]1CC(P(C)C)OS1)C(=O)CN(C)C + [H] | 91.1 |
| C-C | [CH3] + [CH2]OC(=O)N(C(=O)CN(C)C)C1CC(P(C)C)OS1 | 91.4 |
| C-H | CCOC(=O)N(C(=O)CN(C)C)C1C[C](P(C)C)OS1 + [H] | 91.5 |
| C-H | [CH2]N(C)CC(=O)N(C(=O)OCC)C1CC(P(C)C)OS1 + [H] | 91.8 |
| C-O | CC[O] + CN(C)CC(=O)N([C]=O)C1CC(P(C)C)OS1 | 96.4 |
| C-H | CCOC(=O)N(C(=O)CN(C)C)C1[CH]C(P(C)C)OS1 + [H] | 96.6 |
| C-H | [CH2]P(C)C1CC(N(C(=O)CN(C)C)C(=O)OCC)SO1 + [H] | 98.1 |
| C-H | C[CH]OC(=O)N(C(=O)CN(C)C)C1CC(P(C)C)OS1 + [H] | 98.5 |
| C-H | [CH2]COC(=O)N(C(=O)CN(C)C)C1CC(P(C)C)OS1 + [H] | 102.9 |

### CCOC(=O)N(C(O)c1cnnnc1)[Si](C)(C)CC(N)=O

| bond | radicals formed | bond dissociation enthalpy (kcal/mol) |
| --- | --- | --- |
| C-H | CCOC(=O)N([C](O)c1cnnnc1)[Si](C)(C)CC(N)=O + [H] | 77.4 |
| C-N | CCOC(=O)[N][Si](C)(C)CC(N)=O + O[CH]c1cnnnc1 | 83.8 |
| C-O | CCOC(=O)N([CH]c1cnnnc1)[Si](C)(C)CC(N)=O + [OH] | 88.6 |
| C-O | [CH2]C + C[Si](C)(CC(N)=O)N(C([O])=O)C(O)c1cnnnc1 | 88.7 |
| C-C | [CH3] + [CH2]OC(=O)N(C(O)c1cnnnc1)[Si](C)(C)CC(N)=O | 91.3 |
| C-C | [CH2][Si](C)(C)N(C(=O)OCC)C(O)c1cnnnc1 + N[C]=O | 92.1 |
| C-Si | CCOC(=O)N(C(O)c1cnnnc1)[Si](C)CC(N)=O + [CH3] | 95.4 |
| C-Si | CCOC(=O)N(C(O)c1cnnnc1)[Si](C)C + [CH2]C(N)=O | 95.9 |
| C-H | CCOC(=O)N(C(O)c1cnnnc1)[Si](C)(C)[CH]C(N)=O + [H] | 97.4 |
| C-H | C[CH]OC(=O)N(C(O)c1cnnnc1)[Si](C)(C)CC(N)=O + [H] | 98.4 |
| C-O | CC[O] + C[Si](C)(CC(N)=O)N([C]=O)C(O)c1cnnnc1 | 99.3 |
| C-C | CCOC(=O)N([CH]O)[Si](C)(C)CC(N)=O + [c]1cnnnc1 | 99.4 |
| C-H | [CH2][Si](C)(CC(N)=O)N(C(=O)OCC)C(O)c1cnnnc1 + [H] | 101.0 |
| C-N | CCOC(=O)N(C(O)c1cnnnc1)[Si](C)(C)C[C]=O + [NH2] | 102.7 |
| C-H | [CH2]COC(=O)N(C(O)c1cnnnc1)[Si](C)(C)CC(N)=O + [H] | 103.1 |
| C-N | CCO[C]=O + C[Si](C)(CC(N)=O)[N]C(O)c1cnnnc1 | 103.9 |
| C-H | CCOC(=O)N(C(O)c1[c]nnnc1)[Si](C)(C)CC(N)=O + [H] | 107.3 |
| O-H | CCOC(=O)N(C([O])c1cnnnc1)[Si](C)(C)CC(N)=O + [H] | 110.9 |
| N-H | CCOC(=O)N(C(O)c1cnnnc1)[Si](C)(C)CC([NH])=O + [H] | 112.2 |
| N-Si | CCOC(=O)[N]C(O)c1cnnnc1 + C[Si](C)CC(N)=O | 120.3 |